Computed bond dissociation enthalpies (gas phase, 298.15 K, machine-learned potential, ±0.5 kcal/mol):

CC(C)(C)c1c[nH]c(C2CC2)n1:

bond: radicals formed | bond dissociation enthalpy (kcal/mol)
C-H: CC(C)(C)c1[c][nH]c(C2CC2)n1 + hydrogen atom, [H] | 120.0
C-C: CC(C)(C)c1c[nH][c]n1 + [CH]1CC1 | 119.2
C-H: CC(C)(C)c1c[nH]c(C2[CH]C2)n1 + hydrogen atom, [H] | 108.7
C-C: tert-butyl radical, C[C](C)C + [c]1c[nH]c(C2CC2)n1 | 106.7
C-H: [CH2]C(C)(C)c1c[nH]c(C2CC2)n1 + hydrogen atom, [H] | 102.7
C-H: CC(C)(C)c1c[nH]c([C]2CC2)n1 + hydrogen atom, [H] | 99.7
N-H: CC(C)(C)C1=C[N]C(C2CC2)=N1 + hydrogen atom, [H] | 89.1
C-C: methyl radical, [CH3] + C[C](C)c1c[nH]c(C2CC2)n1 | 77.2

CC(C)(C)c1c[nH]c(C=O)n1:

C-H: CC(C)(C)c1[c][nH]c(C=O)n1 + hydrogen atom, [H] | 119.9
C-C: tert-butyl radical, C[C](C)C + O=Cc1n[c]c[nH]1 | 107.1
C-C: CC(C)(C)c1c[nH][c]n1 + formyl radical, [CH]=O | 105.7
C-H: [CH2]C(C)(C)c1c[nH]c(C=O)n1 + hydrogen atom, [H] | 102.7
N-H: CC(C)(C)C1=C[N]C(C=O)=N1 + hydrogen atom, [H] | 99.5
C-H: CC(C)(C)c1c[nH]c([C]=O)n1 + hydrogen atom, [H] | 94.1
C-C: methyl radical, [CH3] + C[C](C)c1c[nH]c(C=O)n1 | 77.9

CC(C)(C)c1c[nH]c(CN)n1:

C-H: CC(C)(C)c1[c][nH]c(CN)n1 + hydrogen atom, [H] | 119.8
C-C: tert-butyl radical, C[C](C)C + NCc1n[c]c[nH]1 | 106.5
C-C: CC(C)(C)c1c[nH][c]n1 + [CH2]N | 103.1
C-H: [CH2]C(C)(C)c1c[nH]c(CN)n1 + hydrogen atom, [H] | 102.6
N-H: CC(C)(C)c1c[nH]c(C[NH])n1 + hydrogen atom, [H] | 99.7
N-H: CC(C)(C)C1=C[N]C(CN)=N1 + hydrogen atom, [H] | 93.5
C-H: CC(C)(C)c1c[nH]c([CH]N)n1 + hydrogen atom, [H] | 81.7
C-C: methyl radical, [CH3] + C[C](C)c1c[nH]c(CN)n1 | 77.3
C-N: [CH2]c1nc(C(C)(C)C)c[nH]1 + amino radical, [NH2] | 74.8

CC(C)(C)c1c[nH]c(Cc2ccccc2)n1:

C-H: CC(C)(C)c1[c][nH]c(Cc2ccccc2)n1 + hydrogen atom, [H] | 119.9
C-H: CC(C)(C)c1c[nH]c(Cc2cc[c]cc2)n1 + hydrogen atom, [H] | 113.0
C-H: CC(C)(C)c1c[nH]c(Cc2[c]cccc2)n1 + hydrogen atom, [H] | 112.7
C-H: CC(C)(C)c1c[nH]c(Cc2c[c]ccc2)n1 + hydrogen atom, [H] | 112.7
C-C: tert-butyl radical, C[C](C)C + [c]1c[nH]c(Cc2ccccc2)n1 | 106.7
C-H: [CH2]C(C)(C)c1c[nH]c(Cc2ccccc2)n1 + hydrogen atom, [H] | 102.7
C-C: CC(C)(C)c1c[nH][c]n1 + benzyl radical, [CH2]c1ccccc1 | 97.6
N-H: CC(C)(C)C1=C[N]C(Cc2ccccc2)=N1 + hydrogen atom, [H] | 92.6
C-C: [CH2]c1nc(C(C)(C)C)c[nH]1 + phenyl radical, [c]1ccccc1 | 91.2
C-H: CC(C)(C)c1c[nH]c([CH]c2ccccc2)n1 + hydrogen atom, [H] | 82.3
C-C: methyl radical, [CH3] + C[C](C)c1c[nH]c(Cc2ccccc2)n1 | 77.4

CC(C)(C)c1c[nH]c(N)n1:

C-H: CC(C)(C)c1[c][nH]c(N)n1 + hydrogen atom, [H] | 119.8
C-N: CC(C)(C)c1c[nH][c]n1 + amino radical, [NH2] | 109.6
C-C: tert-butyl radical, C[C](C)C + Nc1n[c]c[nH]1 | 107.1
C-H: [CH2]C(C)(C)c1c[nH]c(N)n1 + hydrogen atom, [H] | 102.6
N-H: CC(C)(C)c1c[nH]c([NH])n1 + hydrogen atom, [H] | 83.2
N-H: CC(C)(C)C1=C[N]C(N)=N1 + hydrogen atom, [H] | 79.4
C-C: methyl radical, [CH3] + C[C](C)c1c[nH]c(N)n1 | 76.5

CC(C)(C)c1c[nH]c(S)n1:

C-H: CC(C)(C)c1[c][nH]c(S)n1 + hydrogen atom, [H] | 119.7
C-C: tert-butyl radical, C[C](C)C + Sc1n[c]c[nH]1 | 107.3
C-H: [CH2]C(C)(C)c1c[nH]c(S)n1 + hydrogen atom, [H] | 102.7
C-S: CC(C)(C)c1c[nH][c]n1 + sulfanyl radical, [SH] | 91.3
N-H: CC(C)(C)C1=C[N]C(S)=N1 + hydrogen atom, [H] | 85.9
C-C: methyl radical, [CH3] + C[C](C)c1c[nH]c(S)n1 | 77.1
S-H: CC(C)(C)c1c[nH]c([S])n1 + hydrogen atom, [H] | 75.0

CC(C)(C)c1c[nH]c([N+](=O)[O-])n1:

C-H: CC(C)(C)c1[c][nH]c([N+](=O)[O-])n1 + hydrogen atom, [H] | 120.4
C-C: tert-butyl radical, C[C](C)C + O=[N+]([O-])c1n[c]c[nH]1 | 108.4
C-H: [CH2]C(C)(C)c1c[nH]c([N+](=O)[O-])n1 + hydrogen atom, [H] | 102.7
N-H: CC(C)(C)C1=C[N]C([N+](=O)[O-])=N1 + hydrogen atom, [H] | 98.9
C-C: methyl radical, [CH3] + C[C](C)c1c[nH]c([N+](=O)[O-])n1 | 77.8
C-N: CC(C)(C)c1c[nH][c]n1 + O=[N+][O-] | 74.1

CC(C)(C)c1c[nH]cn1:

C-H: CC(C)(C)c1[c][nH]cn1 + hydrogen atom, [H] | 120.0
C-H: CC(C)(C)c1c[nH][c]n1 + hydrogen atom, [H] | 116.3
C-C: tert-butyl radical, C[C](C)C + [c]1c[nH]cn1 | 106.6
C-H: [CH2]C(C)(C)c1c[nH]cn1 + hydrogen atom, [H] | 102.7
N-H: CC(C)(C)C1=C[N]C=N1 + hydrogen atom, [H] | 94.4
C-C: methyl radical, [CH3] + C[C](C)c1c[nH]cn1 | 77.6